## Conformers (computed, gas phase, atoms numbered as in the SMILES, hydrogens last, ±0.004 eV)

### O=[N+]([O-])c1cnc(/N=N/c2ccccc2)nn1

conformer: shape | energy above the lowest (eV)
1: O1-N2-C4-C5 4°; N6-C7-N8-N9 134°; N8-N9-C10-C11 -178° | 0.000
2: O1-N2-C4-C5 9°; N6-C7-N8-N9 179°; N8-N9-C10-C11 -179° | 0.065

### COC(=O)COc1nncn1C

1: C1-O2-C3-O4 1°; O2-C3-C5-O6 175°; C3-C5-O6-C7 -72°; C5-O6-C7-N8 -17° | 0.000
2: C1-O2-C3-O4 1°; O2-C3-C5-O6 171°; C3-C5-O6-C7 -71°; C5-O6-C7-N8 -13° | 0.000
3: C1-O2-C3-O4 -4°; O2-C3-C5-O6 -10°; C3-C5-O6-C7 -72°; C5-O6-C7-N8 -5° | 0.038
4: C1-O2-C3-O4 0°; O2-C3-C5-O6 -180°; C3-C5-O6-C7 -180°; C5-O6-C7-N8 0° | 0.059

### C[C@]1(C(N)=O)CCN(/C(Cl)=N/O)CS1

1: C1-C2-C3-N4 90°; C2-C3-N4-H18 5°; C7-N8-C9-Cl10 177°; C9-N11-O12-H24 179° | 0.000
2: C1-C2-C3-N4 90°; C2-C3-N4-H18 -175°; C7-N8-C9-Cl10 40°; C9-N11-O12-H24 -178° | 0.029
3: C1-C2-C3-N4 91°; C2-C3-N4-H18 -176°; C7-N8-C9-Cl10 -54°; C9-N11-O12-H24 180° | 0.106
4: C1-C2-C3-N4 160°; C2-C3-N4-H18 179°; C7-N8-C9-Cl10 -178°; C9-N11-O12-H24 180° | 0.138

### C[C@]1(C(N)=O)CCN(/C(Cl)=N\O)CS1

1: C1-C2-C3-N4 156°; C2-C3-N4-H18 -6°; C7-N8-C9-Cl10 17°; C9-N11-O12-H24 176° | 0.000
2: C1-C2-C3-N4 116°; C2-C3-N4-H18 14°; C7-N8-C9-Cl10 -29°; C9-N11-O12-H24 180° | 0.004
3: C1-C2-C3-N4 77°; C2-C3-N4-H18 177°; C7-N8-C9-Cl10 17°; C9-N11-O12-H24 176° | 0.031
4: C1-C2-C3-N4 157°; C2-C3-N4-H18 178°; C7-N8-C9-Cl10 -127°; C9-N11-O12-H24 176° | 0.072
5: C1-C2-C3-N4 155°; C2-C3-N4-H18 -5°; C7-N8-C9-Cl10 -60°; C9-N11-O12-H24 -1° | 0.112

### O=C1N[C@H](C(F)F)[C@H]1CCl

1: N3-C4-C5-F6 -53°; C4-C8-C9-Cl10 -71° | 0.000
2: N3-C4-C5-F6 66°; C4-C8-C9-Cl10 -73° | 0.021
3: N3-C4-C5-F6 64°; C4-C8-C9-Cl10 45° | 0.040
4: N3-C4-C5-F6 -173°; C4-C8-C9-Cl10 176° | 0.098
5: N3-C4-C5-F6 -52°; C4-C8-C9-Cl10 173° | 0.145

### O=C1N[C@H](C(F)F)[C@@H]1CCl

1: N3-C4-C5-F6 68°; C4-C8-C9-Cl10 70° | 0.000
2: N3-C4-C5-F6 -169°; C4-C8-C9-Cl10 -60° | 0.037
3: N3-C4-C5-F6 54°; C4-C8-C9-Cl10 76° | 0.064
4: N3-C4-C5-F6 69°; C4-C8-C9-Cl10 -177° | 0.106